Isomers, calculated (isolated molecules, 298.15 K):

**C4H8OS (±0.7 kJ/mol)**

| isomer | enthalpy above the lowest of these (kJ/mol) |
| --- | --- |
| CC[C@H]1O[C@H]1S | 4.4 |
| CC[C@H]1O[C@@H]1S | 0.0 |

**C8H11NO3 (±0.9 kJ/mol)**

| isomer | enthalpy above the lowest of these (kJ/mol) |
| --- | --- |
| O=C(/C=C/C[N+](=O)[O-])CC1CC1 | 2.1 |
| O=C(/C=C\C[N+](=O)[O-])CC1CC1 | 0.0 |

**C9H12O2Si (±2 kJ/mol)**

| isomer | enthalpy above the lowest of these (kJ/mol) |
| --- | --- |
| Cc1ccc([SiH2]CC(=O)O)cc1 | 0.0 |
| CC(=O)O[C@H]([SiH3])c1ccccc1 | 88.3 |
| COc1ccc(C[SiH2]C=O)cc1 | 186.7 |
| O=C(O)C[C@H]([SiH3])c1ccccc1 | 45.4 |
| O=C1[C@@H]([SiH3])CC[C@H]1c1ccco1 | 165.6 |
| CC(=O)Oc1cccc(C[SiH3])c1 | 72.2 |
| COC(=O)[SiH2]Cc1ccccc1 | 79.3 |
| CC(=O)OC[SiH2]c1ccccc1 | 63.6 |
| COc1ccc([SiH2]CC=O)cc1 | 141.4 |
| COC(=O)[C@H]([SiH3])c1ccccc1 | 85.2 |
| c1ccc(OC[SiH2][C@H]2CO2)cc1 | 276.4 |
| COC(=O)C[SiH2]c1ccccc1 | 51.1 |

**C13H15FO2 (±3 kJ/mol)**

| isomer | enthalpy above the lowest of these (kJ/mol) |
| --- | --- |
| CC(=O)O[C@H]1CC[C@@H](c2ccc(F)cc2)C1 | 0.0 |
| COC(=O)c1ccc(/C=C/C(C)C)cc1F | 67.9 |

**C8H9NO3 (±2 kJ/mol)**

| isomer | enthalpy above the lowest of these (kJ/mol) |
| --- | --- |
| C#CC[C@H]1C(=O)N[C@@H]1OC(C)=O | 185.3 |
| O=C[C@H]1C(=O)NC(=O)[C@@H]1C1CC1 | 55.5 |
| C#CC[C@H]1C(=O)NC(=O)[C@@H]1OC | 167.7 |
| C=CC[C@H]1C(=O)NC(=O)[C@@H]1C=O | 26.3 |
| C=C[C@H]1C(=O)NC(=O)[C@@H]1C(C)=O | 0.0 |
| C#CC[C@H]1C(=O)NC(=O)[C@@H]1CO | 113.3 |

**C11H11ClOS (±1 kJ/mol)**

| isomer | enthalpy above the lowest of these (kJ/mol) |
| --- | --- |
| C=C[C@H](S)O/C=C\c1ccc(Cl)cc1 | 0.0 |
| C=C[C@H](S)O/C=C/c1ccc(Cl)cc1 | 0.7 |

**C14H15NO2 (±1.1 kJ/mol)**

| isomer | enthalpy above the lowest of these (kJ/mol) |
| --- | --- |
| COC[C@H]1CC[C@@H](c2ccc(C#N)cc2)C1=O | 0.0 |
| COC[C@H]1CC[C@H](c2ccc(C#N)cc2)C1=O | 2.0 |

**C16H24N2OS (±1.3 kJ/mol)**

| isomer | enthalpy above the lowest of these (kJ/mol) |
| --- | --- |
| O=C(CCc1nncs1)[C@]12CCCCC[C@H]1CCCC2 | 0.0 |
| O=C(CCc1nncs1)[C@]12CCCCC[C@@H]1CCCC2 | 6.9 |